Calculated tautomers (isolated molecules, 298.15 K, machine-learned potential, ±0.5 kcal/mol):

tautomer A: tautomer B | ΔH (A to B) (kcal/mol) | ΔG (A to B) (kcal/mol) | B at equilibrium (%)
CC(C)(C)CC=NC[N+](=O)[O-]: CC(C)(C)CC=NC=[N+]([O-])O | 7.7 | 8.2 | <1